# Conformers, calculated (isolated molecules, atoms numbered as in the SMILES, hydrogens last, from a machine-learned potential, ±0.4 kJ/mol)

## N#CC[C@H]1C(=O)NC(=O)[C@H]1CN

conformer	shape	relative energy (kJ/mol)
1	C2-C3-C4-C5 174°; C8-C10-C11-N12 57°; C10-C11-N12-H20 -78°	0.00
2	C2-C3-C4-C5 -57°; C8-C10-C11-N12 -176°; C10-C11-N12-H20 69°	7.77
3	C2-C3-C4-C5 172°; C8-C10-C11-N12 -71°; C10-C11-N12-H20 60°; hydrogen bond N12-H···O9 2.29 Å	11.41
4	C2-C3-C4-C5 -58°; C8-C10-C11-N12 -71°; C10-C11-N12-H20 -179°; hydrogen bond N12-H···O9 2.30 Å	11.89
5	C2-C3-C4-C5 173°; C8-C10-C11-N12 51°; C10-C11-N12-H20 -67°	14.11

## N#CC[C@H]1C(=O)NC(=O)[C@@H]1CN

conformer	shape	relative energy (kJ/mol)
1	C2-C3-C4-C5 179°; C8-C10-C11-N12 -56°; C10-C11-N12-H20 84°	0.00
2	C2-C3-C4-C5 -69°; C8-C10-C11-N12 179°; C10-C11-N12-H20 170°	4.90
3	C2-C3-C4-C5 174°; C8-C10-C11-N12 71°; C10-C11-N12-H20 175°	8.43
4	C2-C3-C4-C5 -175°; C8-C10-C11-N12 -171°; C10-C11-N12-H20 177°	8.51

## COc1ccc(N)nn1

conformer	shape	relative energy (kJ/mol)
1	C1-O2-C3-C4 179°; C5-C6-N7-H15 -168°	0.00
2	C1-O2-C3-C4 2°; C5-C6-N7-H15 37°	23.28

## CC[C@H](N)CB(O)O

conformer	shape	relative energy (kJ/mol)
1	C1-C2-C3-N4 -63°; C2-C3-N4-H15 58°; C2-C3-C5-B6 64°; C3-C5-B6-O7 -152°; C5-B6-O7-H19 -178°; hydrogen bond O8-H···N4 1.92 Å	0.00
2	C1-C2-C3-N4 -174°; C2-C3-N4-H15 -59°; C2-C3-C5-B6 -179°; C3-C5-B6-O7 -27°; C5-B6-O7-H19 -2°; hydrogen bond O7-H···N4 1.89 Å	0.33
3	C1-C2-C3-N4 -62°; C2-C3-N4-H15 176°; C2-C3-C5-B6 -65°; C3-C5-B6-O7 -37°; C5-B6-O7-H19 -179°	26.19
4	C1-C2-C3-N4 -62°; C2-C3-N4-H15 176°; C2-C3-C5-B6 -176°; C3-C5-B6-O7 -171°; C5-B6-O7-H19 -178°	35.36